Bond lengths and angles of c1ccc(CS[C@H]2CSC[C@H]3CCSC[C@@H]32)cc1 (calculated, gas phase, atoms numbered as in the SMILES, hydrogens last)

{"bond": "C1:C2", "length_angstrom": 1.394}
{"bond": "C2:C3", "length_angstrom": 1.387}
{"bond": "C3:C4", "length_angstrom": 1.397}
{"bond": "C4-C5", "length_angstrom": 1.500}
{"bond": "C5-S6", "length_angstrom": 1.821}
{"bond": "S6-C7", "length_angstrom": 1.830}
{"bond": "C7-C8", "length_angstrom": 1.523}
{"bond": "C8-S9", "length_angstrom": 1.802}
{"bond": "S9-C10", "length_angstrom": 1.800}
{"bond": "C10-C11", "length_angstrom": 1.523}
{"bond": "C11-C12", "length_angstrom": 1.532}
{"bond": "C12-C13", "length_angstrom": 1.519}
{"bond": "C13-S14", "length_angstrom": 1.802}
{"bond": "S14-C15", "length_angstrom": 1.799}
{"bond": "C15-C16", "length_angstrom": 1.529}
{"bond": "C4:C17", "length_angstrom": 1.393}
{"bond": "C17:C18", "length_angstrom": 1.393}
{"bond": "C18:C1", "length_angstrom": 1.388}
{"bond": "C16-C7", "length_angstrom": 1.540}
{"bond": "C16-C11", "length_angstrom": 1.541}

{"angle": "C2-C1-C18", "value_degrees": 119.7}
{"angle": "C1-C2-C3", "value_degrees": 120.1}
{"angle": "C2-C3-C4", "value_degrees": 120.6}
{"angle": "C3-C4-C5", "value_degrees": 120.4}
{"angle": "C3-C4-C17", "value_degrees": 118.9}
{"angle": "C5-C4-C17", "value_degrees": 120.7}
{"angle": "C4-C5-S6", "value_degrees": 112.8}
{"angle": "C5-S6-C7", "value_degrees": 99.9}
{"angle": "S6-C7-C8", "value_degrees": 107.7}
{"angle": "S6-C7-C16", "value_degrees": 111.3}
{"angle": "C8-C7-C16", "value_degrees": 113.9}
{"angle": "C7-C8-S9", "value_degrees": 112.6}
{"angle": "C8-S9-C10", "value_degrees": 95.9}
{"angle": "S9-C10-C11", "value_degrees": 113.2}